# Conformers, computed (isolated molecules, atoms numbered as in the SMILES, hydrogens last, ±0.004 eV)

## NC(=O)[C@@H]1CNC[C@H]2NCC[C@H]21

conformer: shape, relative energy (eV)
- 1: H13-N1-C2-O3 -5°; N1-C2-C4-C5 -101°; C2 on C4 equatorial; N9 on C8 axial; C11 on C12 equatorial, 0.000
- 2: H13-N1-C2-O3 0°; N1-C2-C4-C5 -115°; C2 on C4 equatorial; N9 on C8 axial; C11 on C12 equatorial, 0.004
- 3: H13-N1-C2-O3 -3°; N1-C2-C4-C5 33°; C2 on C4 axial; N9 on C8 equatorial; C11 on C12 axial; hydrogen bond N1-H···N6 2.06 Å, 0.010
- 4: H13-N1-C2-O3 -8°; N1-C2-C4-C5 42°; C2 on C4 equatorial; N9 on C8 axial; C11 on C12 equatorial, 0.064
- 5: H13-N1-C2-O3 6°; N1-C2-C4-C5 42°; C2 on C4 equatorial; N9 on C8 axial; C11 on C12 equatorial, 0.066

## N#C[C@@H](CN)CC(F)F

- 1: C2-C3-C4-N5 61°; C3-C4-N5-H13 168°; C2-C3-C6-C7 60°; C3-C6-C7-F8 178°, 0.000
- 2: C2-C3-C4-N5 -61°; C3-C4-N5-H13 -171°; C2-C3-C6-C7 60°; C3-C6-C7-F8 61°, 0.020
- 3: C2-C3-C4-N5 59°; C3-C4-N5-H13 62°; C2-C3-C6-C7 62°; C3-C6-C7-F8 62°, 0.030
- 4: C2-C3-C4-N5 179°; C3-C4-N5-H13 -88°; C2-C3-C6-C7 -62°; C3-C6-C7-F8 172°, 0.040
- 5: C2-C3-C4-N5 -174°; C3-C4-N5-H13 -64°; C2-C3-C6-C7 61°; C3-C6-C7-F8 178°, 0.063

## C1=C[C@@H](C2CC2)CC1

- 1: C2-C3-C4-C5 -87°, 0.000
- 2: C2-C3-C4-C5 -87°, 0.011
- 3: C2-C3-C4-C5 39°, 0.024
- 4: C2-C3-C4-C5 74°, 0.056

## C=CCCC#CC(=C)C

- 1: C1-C2-C3-C4 122°; C2-C3-C4-C5 63°, 0.000
- 2: C1-C2-C3-C4 120°; C2-C3-C4-C5 63°, 0.002
- 3: C1-C2-C3-C4 118°; C2-C3-C4-C5 178°, 0.005
- 4: C1-C2-C3-C4 118°; C2-C3-C4-C5 178°, 0.005
- 5: C1-C2-C3-C4 -117°; C2-C3-C4-C5 65°, 0.011

## Nc1ccc([C@@H]2CCC=C[C@@H]2C2CCC2)cc1

- 1: H18-N1-C2-C3 -28°; C4-C5-C6-C7 22°; C10-C11-C12-C13 156°, 0.000
- 2: H18-N1-C2-C3 -27°; C4-C5-C6-C7 78°; C10-C11-C12-C13 68°, 0.019
- 3: H18-N1-C2-C3 156°; C4-C5-C6-C7 80°; C10-C11-C12-C13 68°, 0.019
- 4: H18-N1-C2-C3 156°; C4-C5-C6-C7 -154°; C10-C11-C12-C13 56°, 0.036
- 5: H18-N1-C2-C3 155°; C4-C5-C6-C7 77°; C10-C11-C12-C13 171°, 0.075

## Nc1ccc([C@@H]2CCC=C[C@H]2C2CCC2)cc1

- 1: H18-N1-C2-C3 -156°; C4-C5-C6-C7 -117°; C10-C11-C12-C13 -59°, 0.000
- 2: H18-N1-C2-C3 -28°; C4-C5-C6-C7 59°; C10-C11-C12-C13 54°, 0.030
- 3: H18-N1-C2-C3 -27°; C4-C5-C6-C7 -119°; C10-C11-C12-C13 53°, 0.030
- 4: H18-N1-C2-C3 -28°; C4-C5-C6-C7 61°; C10-C11-C12-C13 50°, 0.069
- 5: H18-N1-C2-C3 -27°; C4-C5-C6-C7 94°; C10-C11-C12-C13 55°, 0.104